**Bond dissociation enthalpies, calculated (gas phase, 298.15 K, ±0.5 kcal/mol)**

**NC=CC=Cc1ccccc1**

bond	radicals formed	bond dissociation enthalpy (kcal/mol)
C-C	[CH]=CN + [CH]=Cc1ccccc1	119.0
C-C	[CH]=CC=CN + [c]1ccccc1	117.9
C-H	NC=CC=Cc1cc[c]cc1 + [H]	112.9
C-H	NC=CC=Cc1[c]cccc1 + [H]	112.7
C-H	NC=CC=Cc1c[c]ccc1 + [H]	112.3
C-H	N[C]=CC=Cc1ccccc1 + [H]	107.3
C-H	NC=CC=[C]c1ccccc1 + [H]	105.9
C-N	[NH2] + [CH]=CC=Cc1ccccc1	103.4
C-H	NC=[C]C=Cc1ccccc1 + [H]	101.2
C-H	NC=C[C]=Cc1ccccc1 + [H]	99.1
N-H	[NH]C=CC=Cc1ccccc1 + [H]	78.5

**NCC=CC=CC1CCC1**

bond	radicals formed	bond dissociation enthalpy (kcal/mol)
C-C	[CH]=CCN + [CH]=CC1CCC1	117.1
C-H	NCC=[C]C=CC1CCC1 + [H]	109.5
C-H	NC[C]=CC=CC1CCC1 + [H]	109.3
C-H	NCC=CC=[C]C1CCC1 + [H]	109.0
C-C	[CH]=CC=CCN + [CH]1CCC1	103.2
C-H	NCC=C[C]=CC1CCC1 + [H]	102.8
C-H	NCC=CC=CC1[CH]CC1 + [H]	100.6
N-H	[NH]CC=CC=CC1CCC1 + [H]	100.6
C-H	NCC=CC=CC1C[CH]C1 + [H]	100.3
C-C	[CH2]N + [CH]=CC=CC1CCC1	95.0
C-H	NCC=CC=C[C]1CCC1 + [H]	79.9
C-H	N[CH]C=CC=CC1CCC1 + [H]	73.5
C-N	[NH2] + [CH2]C=CC=CC1CCC1	65.3

**NCC=CC=Cc1ccncc1**

bond	radicals formed	bond dissociation enthalpy (kcal/mol)
C-C	[CH]=CCN + [CH]=Cc1ccncc1	117.8
C-C	[CH]=CC=CCN + [c]1ccncc1	117.7
C-H	NCC=CC=Cc1[c]cncc1 + [H]	113.3
C-H	NC[C]=CC=Cc1ccncc1 + [H]	108.8
C-H	NCC=CC=Cc1c[c]ncc1 + [H]	107.3
C-H	NCC=CC=[C]c1ccncc1 + [H]	106.1
C-H	NCC=C[C]=Cc1ccncc1 + [H]	102.5
N-H	[NH]CC=CC=Cc1ccncc1 + [H]	100.1
C-H	NCC=[C]C=Cc1ccncc1 + [H]	98.0
C-C	[CH2]N + [CH]=CC=Cc1ccncc1	94.7
C-H	N[CH]C=CC=Cc1ccncc1 + [H]	70.3
C-N	[NH2] + [CH2]C=CC=Cc1ccncc1	63.3

**Nc1ccc(C=CC=Cc2ccco2)cc1**

bond	radicals formed	bond dissociation enthalpy (kcal/mol)
C-C	[CH]=CC=Cc1ccc(N)cc1 + [c]1ccco1	128.8
C-C	[CH]=Cc1ccc(N)cc1 + [CH]=Cc1ccco1	120.4
C-C	Nc1cc[c]cc1 + [CH]=CC=Cc1ccco1	120.4
C-H	Nc1ccc(C=CC=Cc2[c]cco2)cc1 + [H]	119.9
C-H	Nc1ccc(C=CC=Cc2c[c]co2)cc1 + [H]	119.7
C-H	Nc1ccc(C=CC=Cc2cc[c]o2)cc1 + [H]	119.6
C-H	Nc1[c]cc(C=CC=Cc2ccco2)cc1 + [H]	113.0
C-H	Nc1c[c]c(C=CC=Cc2ccco2)cc1 + [H]	111.8
C-H	Nc1ccc(C=CC=[C]c2ccco2)cc1 + [H]	106.7
C-H	Nc1ccc([C]=CC=Cc2ccco2)cc1 + [H]	105.3
C-N	[NH2] + [c]1ccc(C=CC=Cc2ccco2)cc1	104.5
C-H	Nc1ccc(C=C[C]=Cc2ccco2)cc1 + [H]	100.2
C-H	Nc1ccc(C=[C]C=Cc2ccco2)cc1 + [H]	97.3
N-H	[NH]c1ccc(C=CC=Cc2ccco2)cc1 + [H]	87.2

**O=C(O)C=CC=Cc1cccs1**

bond	radicals formed	bond dissociation enthalpy (kcal/mol)
C-C	[CH]=CC=CC(=O)O + [c]1cccs1	125.1
C-C	[CH]=CC(=O)O + [CH]=Cc1cccs1	120.8
C-H	O=C(O)C=CC=Cc1cc[c]s1 + [H]	117.6
C-H	O=C(O)C=CC=Cc1[c]ccs1 + [H]	115.8
C-H	O=C(O)C=CC=Cc1c[c]cs1 + [H]	115.7
C-H	O=C(O)[C]=CC=Cc1cccs1 + [H]	113.6
O-H	[O]C(=O)C=CC=Cc1cccs1 + [H]	109.5
C-O	O=[C]C=CC=Cc1cccs1 + [OH]	108.6
C-C	O=[C]O + [CH]=CC=Cc1cccs1	106.9
C-H	O=C(O)C=CC=[C]c1cccs1 + [H]	105.2
C-H	O=C(O)C=C[C]=Cc1cccs1 + [H]	102.5
C-H	O=C(O)C=[C]C=Cc1cccs1 + [H]	98.6